**Calculated acidities of C1CC2CNC2N1 (isolated molecules, 298.15 K, ±0.4 kcal/mol)**

ion formed: atom; deprotonation enthalpy (kcal/mol)
C1CC2CNC2[N-]1: N; 382.0
C1CC2C[N-]C2N1: N; 388.3